# Bond dissociation enthalpies, computed (isolated molecules, 298.15 K, ±0.02 eV)

## C=Cc1ccc(C(C)C)nn1

| bond | radicals formed | bond dissociation enthalpy (eV) |
| --- | --- | --- |
| C-C | [CH]=C + CC(C)c1cc[c]nn1 | 4.921 |
| C-C | C=Cc1cc[c]nn1 + C[CH]C | 4.321 |
| C-C | C=Cc1ccc([CH]C)nn1 + [CH3] | 3.310 |
| C-H | [CH]=Cc1ccc(C(C)C)nn1 + [H] | 4.802 |
| C-H | C=[C]c1ccc(C(C)C)nn1 + [H] | 4.622 |
| C-H | C=Cc1[c]cc(C(C)C)nn1 + [H] | 4.769 |
| C-H | C=Cc1c[c]c(C(C)C)nn1 + [H] | 4.784 |
| C-H | C=Cc1ccc([C](C)C)nn1 + [H] | 3.707 |
| C-H | [CH2]C(C)c1ccc(C=C)nn1 + [H] | 4.404 |

## N=C(O)Cc1ccccc1

| bond | radicals formed | bond dissociation enthalpy (eV) |
| --- | --- | --- |
| C-O | N=[C]Cc1ccccc1 + [OH] | 4.746 |
| C-C | N=[C]O + [CH2]c1ccccc1 | 3.643 |
| C-C | [CH2]C(=N)O + [c]1ccccc1 | 4.208 |
| N-H | [N]=C(O)Cc1ccccc1 + [H] | 4.346 |
| O-H | N=C([O])Cc1ccccc1 + [H] | 4.415 |
| C-H | N=C(O)[CH]c1ccccc1 + [H] | 3.727 |
| C-H | N=C(O)Cc1[c]cccc1 + [H] | 4.896 |
| C-H | N=C(O)Cc1c[c]ccc1 + [H] | 4.891 |
| C-H | N=C(O)Cc1cc[c]cc1 + [H] | 4.900 |

## ClCOc1cccc(Cc2ccccc2)c1

| bond | radicals formed | bond dissociation enthalpy (eV) |
| --- | --- | --- |
| C-Cl | [Cl] + [CH2]Oc1cccc(Cc2ccccc2)c1 | 3.594 |
| C-O | [CH2]Cl + [O]c1cccc(Cc2ccccc2)c1 | 2.845 |
| C-O | [O]CCl + [c]1cccc(Cc2ccccc2)c1 | 4.358 |
| C-C | ClCOc1c[c]ccc1 + [CH2]c1ccccc1 | 3.960 |
| C-C | [CH2]c1cccc(OCCl)c1 + [c]1ccccc1 | 3.947 |
| C-H | Cl[CH]Oc1cccc(Cc2ccccc2)c1 + [H] | 4.257 |
| C-H | ClCOc1[c]ccc(Cc2ccccc2)c1 + [H] | 4.930 |
| C-H | ClCOc1c[c]cc(Cc2ccccc2)c1 + [H] | 4.891 |
| C-H | ClCOc1cc[c]c(Cc2ccccc2)c1 + [H] | 4.929 |
| C-H | ClCOc1cccc([CH]c2ccccc2)c1 + [H] | 3.591 |
| C-H | ClCOc1cccc(Cc2[c]cccc2)c1 + [H] | 4.895 |
| C-H | ClCOc1cccc(Cc2c[c]ccc2)c1 + [H] | 4.878 |
| C-H | ClCOc1cccc(Cc2cc[c]cc2)c1 + [H] | 4.897 |
| C-H | ClCOc1[c]c(Cc2ccccc2)ccc1 + [H] | 4.896 |